## Isomers of C10H15N3O3, computed (isolated molecules, 298.15 K, machine-learned potential, ±3 kJ/mol)

isomer: enthalpy above the lowest of these (kJ/mol)
CC(=O)Nc1cc(N(C)C)c(NC(C)=O)o1: 0
Cc1ncc(N(C)C)c(N(O)C(=O)O)c1C: 90
O=[N+]([O-])c1cc[nH]c1C[C@@H]1CCNC[C@@H]1O: 249